Geometry, computed (isolated molecules, Å, at the energy minimum)

CC(=O)c1ccc2ccc(S)cc2n1, C11H9NOS

23
CC(=O)c1ccc2ccc(S)cc2n1
C -1.200 -1.359 -2.552
C -1.236 -1.321 1.208
C 0.069 0.136 2.745
O -1.994 -2.250 -2.773
C 0.310 0.326 0.327
H -0.392 -0.334 3.604
H 3.057 3.309 0.868
C -0.876 -0.986 -1.131
H 1.703 1.807 -0.354
H -0.726 0.468 -3.548
H 1.258 1.460 3.913
C 1.261 1.356 0.523
C -1.530 -1.671 -0.081
H -2.240 -2.445 -0.329
C -0.515 -0.595 -3.648
H -0.861 -0.968 -4.606
H 0.564 -0.706 -3.559
N 0.009 -0.027 -0.953
C -0.294 -0.296 1.447
S 2.764 3.022 2.140
C 1.595 1.754 1.794
H -1.712 -1.813 2.046
C 0.988 1.134 2.918

Rotational constants (GHz): 1.485, 0.322, 0.265

CC(=O)c1ccc2ccccc2n1, C11H9NO

22
CC(=O)c1ccc2ccccc2n1
H 1.001 -0.037 3.463
C -1.745 0.599 -0.801
C -0.743 -0.787 -2.606
C 1.416 -1.799 -2.218
C 1.479 -1.254 -0.963
C 0.902 1.043 3.372
C -1.632 1.117 0.458
C 0.296 -1.565 -3.048
H -2.616 0.797 -1.412
H 2.227 -2.414 -2.581
H 0.843 1.508 4.351
H -2.391 1.740 0.904
H 0.262 -2.003 -4.035
H -1.603 -0.604 -3.236
C -0.339 1.380 2.598
C 0.418 -0.448 -0.484
N 0.521 0.072 0.771
C -0.705 -0.211 -1.314
C -0.469 0.819 1.209
H 1.782 1.390 2.834
O -1.225 2.075 3.050
H 2.323 -1.419 -0.310

Rotational constants (GHz): 2.114, 0.517, 0.417